**Conformers (computed, gas phase, atoms numbered as in the SMILES, hydrogens last, ±0.4 kJ/mol)**

CP(C)c1nnncc1N

{"conformer": "1", "shape": "C1-P2-C4-N5 95°; C8-C9-N10-H18 158°", "energy_above_the_lowest_kj_per_mol": 0.0}
{"conformer": "2", "shape": "C1-P2-C4-N5 36°; C8-C9-N10-H18 -164°", "energy_above_the_lowest_kj_per_mol": 0.2}
{"conformer": "3", "shape": "C1-P2-C4-N5 130°; C8-C9-N10-H18 20°", "energy_above_the_lowest_kj_per_mol": 27.6}

CP(C)c1nnoc1/N=C/[C@@]12CS[C@@H](CN)C[C@@]1(C)SCS2

{"conformer": "1", "shape": "C1-P2-C4-N5 55°; O7-C8-N9-C10 -141°; N9-C10-C11-C12 21°; S13-C14-C15-N16 64°; C14-C15-N16-H35 -57°; C10 on C11 axial; S22 on C11 equatorial; C15 on C14 equatorial; C19 on C18 axial; S20 on C18 equatorial", "energy_above_the_lowest_kj_per_mol": 0.0}
{"conformer": "2", "shape": "C1-P2-C4-N5 51°; O7-C8-N9-C10 -138°; N9-C10-C11-C12 28°; S13-C14-C15-N16 -67°; C14-C15-N16-H35 65°; C10 on C11 axial; S22 on C11 equatorial; C15 on C14 equatorial; C19 on C18 axial; S20 on C18 equatorial", "energy_above_the_lowest_kj_per_mol": 4.2}
{"conformer": "3", "shape": "C1-P2-C4-N5 116°; O7-C8-N9-C10 -7°; N9-C10-C11-C12 23°; S13-C14-C15-N16 -68°; C14-C15-N16-H35 65°; C10 on C11 axial; S22 on C11 equatorial; C15 on C14 equatorial; C19 on C18 axial; S20 on C18 equatorial", "energy_above_the_lowest_kj_per_mol": 10.8}
{"conformer": "4", "shape": "C1-P2-C4-N5 -150°; O7-C8-N9-C10 4°; N9-C10-C11-C12 -146°; S13-C14-C15-N16 68°; C14-C15-N16-H35 177°; C10 on C11 axial; S22 on C11 equatorial; C15 on C14 equatorial; C19 on C18 axial; S20 on C18 equatorial", "energy_above_the_lowest_kj_per_mol": 11.9}
{"conformer": "5", "shape": "C1-P2-C4-N5 -113°; O7-C8-N9-C10 12°; N9-C10-C11-C12 34°; S13-C14-C15-N16 -62°; C14-C15-N16-H35 63°; C10 on C11 axial; S22 on C11 equatorial; C15 on C14 equatorial; C19 on C18 axial; S20 on C18 equatorial", "energy_above_the_lowest_kj_per_mol": 13.3}